House of single atoms of C, C16, calculated:

Start (Å):
C -2.85 0.01 -0.07
C -1.50 -0.02 -0.02
C -0.14 0.10 -0.08
C 1.24 0.00 -0.02
C 2.51 0.03 -0.12
C 2.76 0.89 -0.04
C 2.86 2.26 0.10
C 3.01 3.50 -0.07
C 1.99 4.56 0.17
C 1.07 5.47 0.02
C 0.04 6.50 0.05
C -0.70 5.87 0.02
C -1.62 4.74 -0.02
C -2.63 3.84 -0.04
C -2.89 2.60 0.07
C -2.86 1.37 0.00

Relaxed: C16
Energy released: 2279 kJ/mol, ±2%

---

House of single atoms of H, O and Si, Si4H6O5:

Start (Å):
Si -3.06 -0.15 -0.00
Si -1.63 0.17 -0.04
O -0.24 -0.08 -0.01
Si 2.72 0.04 -0.03
O 3.11 1.19 -0.00
H 3.17 2.44 -0.00
O 3.11 4.00 0.04
Si 2.21 5.03 -0.02
H 1.19 6.24 0.07
H 0.15 7.03 -0.05
H -0.88 6.50 -0.06
H -2.02 5.26 -0.03
O -2.97 4.38 0.08
O -3.07 2.89 -0.09
H -2.95 1.46 0.14

Relaxed: Si4H4O5 and H2 (hydrogen)
Energy released: 3279 kJ/mol, ±2%

Relaxed positions (Å):
Si -2.03 1.04 -0.14
Si 0.19 1.05 -0.34
O 1.50 0.18 -0.03
Si 3.17 0.41 0.16
O 3.35 2.01 -0.09
H 2.60 2.58 -0.29
O 0.60 2.63 -0.58
Si -1.01 3.18 -0.60
H -1.29 3.83 -1.89
H -0.46 7.71 0.11
H -0.63 7.00 0.24
H -2.76 4.47 1.30
O -2.42 4.76 0.45
O -1.01 4.34 0.60
H -0.97 1.21 1.09

---

Snake of single atoms of Si, Si12:

Start (Å):
Si 0.08 -0.03 -0.04
Si 1.12 1.96 0.01
Si 3.17 3.07 0.09
Si 4.95 1.76 0.01
Si 6.17 -0.43 -0.03
Si 7.57 -2.42 -0.02
Si 9.47 -3.07 -0.04
Si 11.02 -1.34 0.00
Si 12.29 0.77 0.06
Si 13.66 2.64 0.06
Si 15.73 2.80 0.07
Si 17.17 1.13 0.00

Relaxed: Si12
Energy released: 14.6 eV, ±2%

---

Spring of single atoms of C, C25:

Start (Å):
C (1.85, -0.03, 0.03); C (1.17, 1.01, 0.23); C (0.44, 1.65, 0.48); C (-0.62, 1.68, 0.62); C (-1.42, 0.95, 0.90); C (-1.69, -0.03, 1.08); C (-1.24, -1.08, 1.40); C (-0.31, -1.69, 1.66); C (0.67, -1.59, 1.86); C (1.46, -0.74, 2.06); C (1.78, 0.28, 2.33); C (1.18, 1.31, 2.60); C (0.18, 1.70, 2.72); C (-0.82, 1.46, 2.98); C (-1.63, 0.69, 3.35); C (-1.70, -0.50, 3.45); C (-1.12, -1.42, 3.67); C (-0.05, -1.76, 3.89); C (0.97, -1.31, 4.12); C (1.55, -0.48, 4.54); C (1.62, 0.62, 4.70); C (0.96, 1.51, 4.91); C (-0.10, 1.67, 5.04); C (-1.09, 1.30, 5.30); C (-1.59, 0.38, 5.59)

Relaxed: C25
Energy released: 6085 kJ/mol, ±2%

Relaxed positions (Å):
C -1.79 0.90 -12.44
C -1.65 0.79 -11.16
C -1.52 0.67 -9.88
C -1.38 0.56 -8.62
C -1.24 0.46 -7.36
C -1.10 0.36 -6.08
C -0.95 0.28 -4.83
C -0.79 0.20 -3.55
C -0.63 0.13 -2.30
C -0.46 0.06 -1.02
C -0.29 0.01 0.23
C -0.11 -0.04 1.51
C 0.06 -0.07 2.76
C 0.23 -0.09 4.04
C 0.40 -0.09 5.29
C 0.56 -0.08 6.58
C 0.71 -0.06 7.83
C 0.86 -0.03 9.12
C 0.99 0.02 10.37
C 1.13 0.08 11.66
C 1.25 0.15 12.91
C 1.37 0.22 14.20
C 1.49 0.30 15.45
C 1.60 0.38 16.75
C 1.72 0.46 18.02